## Effects of one substituent, computed (isolated molecules, 298.15 K, machine-learned potential, ±2 kJ/mol)

### Bond dissociation enthalpy

substituent      molecule         product                   bond dissociation enthalpy (kJ/mol)
acetoxy          C#CCCCCCOC(C)=O  C#CCCCC[CH]OC(C)=O + [H]  410.6
formyl           C#CCCCCCC=O      C#CCCCC[CH]C=O + [H]      378.4
methoxy          C#CCCCCCOC       C#CCCCC[CH]OC + [H]       399.3
methoxycarbonyl  C#CCCCCCC(=O)OC  C#CCCCC[CH]C(=O)OC + [H]  394.1
hydroxymethyl    C#CCCCCCCO       C#CCCCC[CH]CO + [H]       415.3
isopropyl        C#CCCCCCC(C)C    C#CCCCC[CH]C(C)C + [H]    414.6
cyano            C#CCCCCCC#N      C#CCCCC[CH]C#N + [H]      392.5
methyl           C#CCCCCCC        C#CCCCC[CH]C + [H]        413.3
chloro           C#CCCCCCCl       C#CCCCC[CH]Cl + [H]       408.4
carbamoyl        C#CCCCCCC(N)=O   C#CCCCC[CH]C(N)=O + [H]   391.4
acetamido        C#CCCCCCNC(C)=O  C#CCCCC[CH]NC(C)=O + [H]  393.1
dimethylamino    C#CCCCCCN(C)C    C#CCCCC[CH]N(C)C + [H]    385.3

substituent     molecule                                         product                        bond dissociation enthalpy (kJ/mol)
fluoromethyl    fluoromethylbenzene (FCc1ccccc1)                 FCc1c[c]ccc1 + [H]             471.4
acetyl          acetophenone (CC(=O)c1ccccc1)                    CC(=O)c1c[c]ccc1 + [H]         471.6
4-chlorophenyl  (4-chlorophenyl)benzene (Clc1ccc(-c2ccccc2)cc1)  Clc1ccc(-c2c[c]ccc2)cc1 + [H]  471.5
H               benzene (c1ccccc1)                               [c]1ccccc1 + [H]               471.0
oxiranyl        oxiranylbenzene (c1ccc(C2CO2)cc1)                [c]1cccc(C2CO2)c1 + [H]        471.3
phenyl          biphenyl (c1ccc(-c2ccccc2)cc1)                   [c]1cccc(-c2ccccc2)c1 + [H]    471.1
trimethylsilyl  trimethylsilylbenzene (C[Si](C)(C)c1ccccc1)      C[Si](C)(C)c1c[c]ccc1 + [H]    469.0
methylperoxy    methylperoxybenzene (COOc1ccccc1)                COOc1c[c]ccc1 + [H]            471.1
nitroamino      nitroaminobenzene (O=[N+]([O-])Nc1ccccc1)        O=[N+]([O-])Nc1c[c]ccc1 + [H]  473.6
dihydroxyboryl  dihydroxyborylbenzene (OB(O)c1ccccc1)            OB(O)c1c[c]ccc1 + [H]          470.4
hydroxymethyl   benzyl alcohol (OCc1ccccc1)                      OCc1c[c]ccc1 + [H]             470.7
hydroperoxy     hydroperoxybenzene (OOc1ccccc1)                  OOc1c[c]ccc1 + [H]             471.2

### Proton affinity

substituent     molecule                       product                    proton affinity (kJ/mol)
methoxy         C=Cc1cnccc1OC                  C=Cc1c[nH+]ccc1OC          968.7
aminomethyl     C=Cc1cnccc1CN                  C=Cc1c[nH+]ccc1CN          963.9
chloro          C=Cc1cnccc1Cl                  C=Cc1c[nH+]ccc1Cl          926.5
H               3-vinylpyridine (C=Cc1cccnc1)  C=Cc1ccc[nH+]c1            938.5
acetoxy         C=Cc1cnccc1OC(C)=O             C=Cc1c[nH+]ccc1OC(C)=O     952.0
methylthio      C=Cc1cnccc1SC                  C=Cc1c[nH+]ccc1SC          965.7
carboxy         C=Cc1cnccc1C(=O)O              C=Cc1c[nH+]ccc1C(=O)O      921.2
cyclopropyl     C=Cc1cnccc1C1CC1               C=Cc1c[nH+]ccc1C1CC1       966.8
acetamido       C=Cc1cnccc1NC(C)=O             C=Cc1c[nH+]ccc1NC(C)=O     970.3
methylsulfonyl  C=Cc1cnccc1S(C)(=O)=O          C=Cc1c[nH+]ccc1S(C)(=O)=O  906.9
cyano           C=Cc1cnccc1C#N                 C=Cc1c[nH+]ccc1C#N         893.5
ethynyl         C#Cc1ccncc1C=C                 C#Cc1cc[nH+]cc1C=C         938.9